Calculated conformers (gas phase, atoms numbered as in the SMILES, hydrogens last, ±0.004 eV):

CS[C@H](O)/C=C\S:

conformer: shape, ΔE (eV)
1: C1-S2-C3-O4 72°; S2-C3-O4-H12 48°; S2-C3-C5-C6 -72°; C5-C6-S7-H15 25°, 0.000
2: C1-S2-C3-O4 69°; S2-C3-O4-H12 49°; S2-C3-C5-C6 -75°; C5-C6-S7-H15 -157°, 0.023
3: C1-S2-C3-O4 69°; S2-C3-O4-H12 45°; S2-C3-C5-C6 103°; C5-C6-S7-H15 6°, 0.030
4: C1-S2-C3-O4 -64°; S2-C3-O4-H12 -50°; S2-C3-C5-C6 -83°; C5-C6-S7-H15 -154°, 0.040
5: C1-S2-C3-O4 -57°; S2-C3-O4-H12 -80°; S2-C3-C5-C6 75°; C5-C6-S7-H15 -32°, 0.054

15
CS[C@H](O)/C=C\S conformer 1, 0.000 eV
C -0.918 -0.810 1.659
S 0.540 0.238 1.521
C 0.202 1.046 -0.080
O -0.839 1.993 0.021
C -0.182 0.110 -1.176
C 0.638 -0.739 -1.801
S 2.329 -1.032 -1.450
H -0.884 -1.612 0.926
H -0.908 -1.232 2.660
H -1.818 -0.214 1.528
H 1.158 1.527 -0.317
H -0.655 2.546 0.785
H -1.217 0.165 -1.486
H 0.268 -1.335 -2.623
H 2.287 -0.649 -0.165

15
CS[C@H](O)/C=C\S conformer 2, 0.023 eV
C -0.922 2.001 0.172
S 0.407 1.259 1.137
C 1.062 0.083 -0.088
O 1.702 0.733 -1.166
C 0.022 -0.809 -0.678
C -0.533 -1.843 -0.040
S -0.187 -2.221 1.639
H -1.296 2.841 0.751
H -0.541 2.361 -0.780
H -1.725 1.286 0.013
H 1.769 -0.512 0.501
H 2.305 1.380 -0.791
H -0.274 -0.585 -1.693
H -1.270 -2.461 -0.531
H -0.519 -3.513 1.555

15
CS[C@H](O)/C=C\S conformer 3, 0.030 eV
C 1.350 -0.707 -1.234
S 0.130 0.407 -1.953
C -0.760 0.923 -0.450
O 0.037 1.738 0.385
C -1.307 -0.252 0.291
C -0.870 -0.859 1.402
S 0.476 -0.532 2.469
H 1.936 -0.198 -0.473
H 0.864 -1.579 -0.803
H 2.003 -1.015 -2.046
H -1.595 1.501 -0.856
H 0.472 2.379 -0.184
H -2.172 -0.693 -0.189
H -1.420 -1.727 1.741
H 0.856 0.615 1.899

15
CS[C@H](O)/C=C\S conformer 4, 0.040 eV
C 1.518 2.054 0.443
S -0.084 1.501 -0.173
C 0.325 -0.246 -0.449
O 1.307 -0.416 -1.447
C -0.938 -0.986 -0.760
C -1.785 -1.443 0.166
S -1.576 -1.118 1.879
H 1.731 1.597 1.407
H 2.301 1.808 -0.269
H 1.461 3.133 0.562
H 0.766 -0.633 0.472
H 1.030 0.098 -2.212
H -1.156 -1.155 -1.806
H -2.675 -1.985 -0.117
H -2.224 -2.207 2.306

CS[C@H](O)/C=C/[N+](=O)[O-]:

1: C1-S2-C3-O4 65°; S2-C3-O4-H14 48°; S2-C3-C5-C6 118°; C5-C6-N7-O8 180°, 0.000
2: C1-S2-C3-O4 -67°; S2-C3-O4-H14 -44°; S2-C3-C5-C6 124°; C5-C6-N7-O8 -2°, 0.057
3: C1-S2-C3-O4 63°; S2-C3-O4-H14 49°; S2-C3-C5-C6 -105°; C5-C6-N7-O8 178°, 0.100
4: C1-S2-C3-O4 60°; S2-C3-O4-H14 52°; S2-C3-C5-C6 -27°; C5-C6-N7-O8 -179°, 0.106
5: C1-S2-C3-O4 -64°; S2-C3-O4-H14 -50°; S2-C3-C5-C6 -115°; C5-C6-N7-O8 1°, 0.119

16
CS[C@H](O)/C=C/[N+](=O)[O-] conformer 1, 0.000 eV
C 1.765 0.301 -1.315
S 0.290 1.071 -2.008
C -0.778 1.096 -0.536
O -0.287 1.923 0.488
C -0.968 -0.280 -0.005
C -0.567 -0.648 1.206
N -0.747 -2.024 1.645
O -0.348 -2.276 2.776
O -1.266 -2.829 0.887
H 2.536 0.383 -2.077
H 1.593 -0.747 -1.088
H 2.086 0.833 -0.423
H -1.732 1.462 -0.929
H -0.046 2.764 0.089
H -1.429 -1.007 -0.658
H -0.102 -0.022 1.947

16
CS[C@H](O)/C=C/[N+](=O)[O-] conformer 2, 0.057 eV
C 1.468 2.382 -1.351
S 1.608 0.776 -0.542
C -0.160 0.397 -0.400
O -0.832 1.263 0.479
C -0.275 -1.049 -0.031
C -0.934 -1.458 1.044
N -1.008 -2.877 1.365
O -0.492 -3.685 0.609
O -1.600 -3.155 2.400
H 2.471 2.794 -1.405
H 0.835 3.045 -0.769
H 1.072 2.269 -2.357
H -0.613 0.550 -1.381
H -0.277 1.369 1.258
H 0.203 -1.779 -0.670
H -1.465 -0.842 1.749

16
CS[C@H](O)/C=C/[N+](=O)[O-] conformer 3, 0.100 eV
C 1.309 2.052 -0.306
S 1.278 0.734 -1.538
C -0.344 -0.005 -1.186
O -1.411 0.886 -1.415
C -0.451 -0.447 0.233
C -0.394 -1.723 0.589
N -0.466 -2.100 1.993
O -0.439 -3.303 2.221
O -0.547 -1.224 2.840
H 2.121 2.716 -0.589
H 0.373 2.605 -0.324
H 1.502 1.660 0.689
H -0.384 -0.866 -1.858
H -1.279 1.277 -2.283
H -0.577 0.313 0.992
H -0.292 -2.576 -0.060

16
CS[C@H](O)/C=C/[N+](=O)[O-] conformer 4, 0.106 eV
C 0.582 -2.122 -0.171
S -0.849 -1.486 -1.065
C -0.308 0.220 -1.347
O 0.880 0.302 -2.103
C -0.066 1.031 -0.111
C -0.664 0.815 1.051
N -0.402 1.689 2.187
O -0.981 1.394 3.225
O 0.357 2.636 2.048
H 0.452 -3.199 -0.112
H 0.636 -1.709 0.833
H 1.492 -1.896 -0.719
H -1.148 0.664 -1.893
H 0.754 -0.224 -2.898
H 0.623 1.861 -0.208
H -1.358 0.024 1.283

CS[C@H](O)/C=C\[N+](=O)[O-]:

1: C1-S2-C3-O4 61°; S2-C3-O4-H14 54°; S2-C3-C5-C6 -84°; C5-C6-N7-O8 0°, 0.000
2: C1-S2-C3-O4 -67°; S2-C3-O4-H14 -64°; S2-C3-C5-C6 93°; C5-C6-N7-O8 -16°; hydrogen bond O4-H···O8 1.85 Å, 0.009
3: C1-S2-C3-O4 -170°; S2-C3-O4-H14 61°; S2-C3-C5-C6 -103°; C5-C6-N7-O8 -172°, 0.015
4: C1-S2-C3-O4 -69°; S2-C3-O4-H14 -41°; S2-C3-C5-C6 -89°; C5-C6-N7-O8 -178°, 0.019
5: C1-S2-C3-O4 -66°; S2-C3-O4-H14 167°; S2-C3-C5-C6 -161°; C5-C6-N7-O8 -19°; hydrogen bond O4-H···O8 2.14 Å, 0.040

16
CS[C@H](O)/C=C\[N+](=O)[O-] conformer 1, 0.000 eV
C -0.693 1.028 -2.034
S 0.946 0.582 -1.426
C 0.511 -0.836 -0.374
O -0.082 -1.891 -1.102
C -0.494 -0.460 0.664
C -0.328 0.097 1.861
N 0.955 0.462 2.431
O 1.977 0.256 1.790
O 0.916 0.966 3.546
H -1.268 1.551 -1.275
H -0.538 1.690 -2.882
H -1.222 0.139 -2.370
H 1.457 -1.128 0.075
H 0.517 -2.116 -1.819
H -1.518 -0.675 0.384
H -1.136 0.335 2.531

16
CS[C@H](O)/C=C\[N+](=O)[O-] conformer 2, 0.009 eV
C 2.457 1.563 0.045
S 0.655 1.529 0.089
C 0.455 -0.247 0.454
O 0.861 -1.098 -0.568
C -0.953 -0.404 0.958
C -2.105 -0.698 0.356
N -2.306 -0.932 -1.063
O -1.448 -0.591 -1.873
O -3.373 -1.443 -1.366
H 2.746 2.564 -0.266
H 2.872 1.361 1.030
H 2.823 0.839 -0.677
H 1.117 -0.464 1.291
H 0.284 -0.927 -1.324
H -1.053 -0.242 2.025
H -3.033 -0.812 0.890

16
CS[C@H](O)/C=C\[N+](=O)[O-] conformer 3, 0.015 eV
C -1.306 -1.560 -0.682
S -0.231 -1.925 0.716
C 0.986 -0.565 0.557
O 2.050 -0.833 1.436
C 0.344 0.684 1.049
C -0.172 1.720 0.388
N -0.149 1.895 -1.054
O -0.545 2.980 -1.458
O 0.251 0.987 -1.773
H -2.047 -2.355 -0.707
H -1.813 -0.608 -0.542
H -0.750 -1.549 -1.615
H 1.302 -0.497 -0.479
H 2.451 -1.663 1.166
H 0.265 0.726 2.129
H -0.635 2.564 0.870

16
CS[C@H](O)/C=C\[N+](=O)[O-] conformer 4, 0.019 eV
C 2.113 1.529 -0.656
S 1.112 0.925 0.717
C -0.392 0.537 -0.214
O -1.054 1.689 -0.687
C -1.288 -0.251 0.696
C -1.359 -1.565 0.901
N -0.522 -2.549 0.239
O -0.750 -3.717 0.529
O 0.338 -2.174 -0.546
H 2.340 0.713 -1.339
H 3.037 1.910 -0.229
H 1.598 2.330 -1.179
H -0.113 -0.043 -1.088
H -1.020 2.352 0.010
H -1.986 0.346 1.269
H -2.053 -2.032 1.578

CS[C@H](O)/C=C/c1cccs1:

1: C1-S2-C3-O4 67°; S2-C3-O4-H16 47°; S2-C3-C5-C6 119°; C5-C6-C7-C8 -176°, 0.000
2: C1-S2-C3-O4 -66°; S2-C3-O4-H16 -52°; S2-C3-C5-C6 128°; C5-C6-C7-C8 -177°, 0.033
3: C1-S2-C3-O4 65°; S2-C3-O4-H16 46°; S2-C3-C5-C6 116°; C5-C6-C7-C8 3°, 0.048
4: C1-S2-C3-O4 67°; S2-C3-O4-H16 45°; S2-C3-C5-C6 -101°; C5-C6-C7-C8 -180°, 0.079
5: C1-S2-C3-O4 -65°; S2-C3-O4-H16 -52°; S2-C3-C5-C6 127°; C5-C6-C7-C8 6°, 0.079

CS[C@H](O)/C=C\c1cccs1:

1: C1-S2-C3-O4 -62°; S2-C3-O4-H16 -53°; S2-C3-C5-C6 -98°; C5-C6-C7-C8 31°, 0.000
2: C1-S2-C3-O4 70°; S2-C3-O4-H16 47°; S2-C3-C5-C6 -94°; C5-C6-C7-C8 31°, 0.005
3: C1-S2-C3-O4 -62°; S2-C3-O4-H16 -61°; S2-C3-C5-C6 -151°; C5-C6-C7-C8 -29°, 0.018
4: C1-S2-C3-O4 -62°; S2-C3-O4-H16 -72°; S2-C3-C5-C6 94°; C5-C6-C7-C8 -46°, 0.041

CS/C=C\[C@H](N)O:

1: C1-S2-C3-C4 -158°; C3-C4-C5-N6 -78°; C4-C5-N6-H14 -42°; C4-C5-O7-H16 167°, 0.000
2: C1-S2-C3-C4 177°; C3-C4-C5-N6 -160°; C4-C5-N6-H14 -63°; C4-C5-O7-H16 -54°, 0.012
3: C1-S2-C3-C4 -153°; C3-C4-C5-N6 -93°; C4-C5-N6-H14 163°; C4-C5-O7-H16 81°, 0.021

16
CS/C=C\[C@H](N)O conformer 1, 0.000 eV
C -2.385 1.941 -0.315
S -1.535 0.355 -0.218
C -0.037 0.867 0.528
C 1.103 0.176 0.437
C 1.249 -1.083 -0.367
N 0.713 -2.288 0.246
O 2.632 -1.259 -0.580
H -1.877 2.611 -1.002
H -2.455 2.393 0.671
H -3.387 1.738 -0.684
H -0.100 1.763 1.134
H 1.979 0.511 0.977
H 0.718 -0.959 -1.317
H 0.946 -2.310 1.232
H -0.296 -2.302 0.172
H 2.734 -2.154 -0.914

16
CS/C=C\[C@H](N)O conformer 2, 0.012 eV
C 1.352 2.577 1.285
S 0.123 1.276 1.092
C 0.829 0.405 -0.254
C 0.308 -0.716 -0.761
C -0.941 -1.356 -0.230
N -0.999 -2.726 -0.631
O -2.110 -0.667 -0.700
H 1.436 3.164 0.374
H 2.316 2.155 1.554
H 1.006 3.219 2.091
H 1.720 0.848 -0.679
H 0.793 -1.185 -1.607
H -0.932 -1.323 0.864
H -1.043 -2.780 -1.642
H -1.841 -3.155 -0.273
H -2.018 0.266 -0.484

16
CS/C=C\[C@H](N)O conformer 3, 0.021 eV
C -2.978 -0.055 -0.929
S -1.193 0.024 -1.165
C -0.672 -0.673 0.354
C 0.503 -0.404 0.930
C 1.492 0.594 0.402
N 2.454 -0.078 -0.455
O 2.192 1.235 1.446
H -3.282 0.561 -0.088
H -3.298 -1.083 -0.780
H -3.431 0.330 -1.839
H -1.346 -1.402 0.788
H 0.783 -0.932 1.833
H 0.945 1.396 -0.104
H 2.946 0.596 -1.028
H 1.993 -0.736 -1.068
H 2.892 0.627 1.704